Geometry and vibrations, computed (gas phase, Å, at the energy minimum)

C=C[C@@]1(S(C)(=O)=O)CNc2nc(OCC)[nH]c21, C10H15N3O3S

32
C=C[C@@]1(S(C)(=O)=O)CNc2nc(OCC)[nH]c21
C 1.321 -1.589 -0.160
H 1.964 -3.695 -0.217
O -2.455 1.482 0.075
N 2.033 0.532 -1.167
N -1.049 -0.349 0.124
H -2.424 2.948 -1.376
C 1.143 -3.043 -0.490
H -4.731 2.680 -0.424
H 2.290 0.929 -2.060
H -1.828 3.444 0.206
H 3.407 -1.010 -0.613
H -1.691 -0.956 0.600
H -0.026 -4.576 -1.324
C 2.414 -0.899 -1.046
H 0.992 0.654 1.914
C 1.962 0.170 1.985
C 0.057 -3.526 -1.088
H -0.767 -2.880 -1.363
C 0.207 -0.645 -0.396
H 2.389 -1.396 -2.017
S 1.786 -1.548 1.607
N -0.262 1.539 -0.818
H -4.132 3.190 1.160
C -3.986 3.288 0.087
C -2.595 2.864 -0.304
O 3.070 -2.178 1.747
H -4.141 4.329 -0.190
H 2.676 0.623 1.303
C 0.656 0.526 -0.907
C -1.271 0.949 -0.206
H 2.329 0.191 3.009
O 0.660 -2.049 2.347

Frequencies (harmonic, cm-1): 35, 50, 67, 79, 83, 109, 125, 155, 191, 206, 221, 248, 262, 266, 288, 298, 330, 337, 345, 362, 438, 461, 495, 530, 548, 581, 605, 664, 699, 711, 734, 761, 789, 817, 828, 851, 929, 951, 969, 976, 993, 1012, 1024, 1038, 1062, 1085, 1090, 1122, 1144, 1165, 1187, 1189, 1242, 1270, 1306, 1318, 1328, 1354, 1358, 1360, 1395, 1427, 1441, 1448, 1454, 1462, 1475, 1495, 1496, 1509, 1518, 1531, 1603, 1652, 1688, 3048, 3054, 3059, 3065, 3109, 3116, 3135, 3143, 3147, 3166, 3173, 3176, 3244, 3552, 3678
Zero-point energy: 6.974 eV
Entropy at 298.15 K (vibrations below 60 cm^-1 counted as 60): 554.5 J/(mol K)
Rotational constants (GHz): 0.819, 0.264, 0.260

C=C[C@@]1(S(C)(=O)=O)OCC[C@@H](C)S1, C8H14O3S2

27
C=C[C@@]1(S(C)(=O)=O)OCC[C@@H](C)S1
C -0.270 2.167 0.156
C -1.066 1.373 1.175
H 2.800 -1.143 -0.402
S -1.677 -0.158 0.401
H -0.916 2.439 -0.681
C 0.940 1.410 -0.347
H -0.429 1.094 2.013
O 1.229 -0.675 1.868
H -2.865 1.528 2.371
H 0.266 -0.917 -3.112
O 0.182 -2.831 1.221
H 0.086 3.089 0.624
O 0.596 0.213 -1.063
C -0.166 -0.752 -0.418
C -0.607 -1.789 -1.409
H 1.605 1.167 0.482
C 2.319 -2.049 -0.048
H -2.937 2.397 0.833
H 1.485 1.998 -1.082
C -2.290 2.127 1.667
C -0.314 -1.731 -2.705
H -1.976 3.040 2.172
H -0.666 -2.499 -3.377
H -1.187 -2.600 -0.989
H 2.950 -2.570 0.668
S 0.858 -1.623 0.852
H 2.050 -2.703 -0.872

Frequencies (harmonic, cm-1): 60, 81, 98, 131, 167, 176, 192, 228, 235, 244, 268, 276, 308, 328, 339, 371, 409, 421, 464, 496, 530, 585, 621, 622, 674, 750, 856, 880, 900, 950, 959, 971, 977, 984, 1020, 1024, 1040, 1061, 1106, 1128, 1173, 1182, 1213, 1230, 1297, 1308, 1318, 1344, 1353, 1368, 1408, 1414, 1430, 1442, 1452, 1466, 1469, 1498, 1505, 1514, 1683, 3027, 3035, 3062, 3067, 3077, 3093, 3116, 3123, 3126, 3164, 3172, 3186, 3197, 3262
Zero-point energy: 5.933 eV
Entropy at 298.15 K (vibrations below 60 cm^-1 counted as 60): 487.7 J/(mol K)
Rotational constants (GHz): 0.940, 0.561, 0.514

C=C[C@@]1(S(N)(=O)=O)C[C@@H](CO)[C@@H](/C(=N\O)B(O)OCCO)C1, C11H21BN2O7S

43
C=C[C@@]1(S(N)(=O)=O)C[C@@H](CO)[C@@H](/C(=N\O)B(O)OCCO)C1
O -2.870 2.346 1.521
C -1.878 0.032 0.769
O -4.070 0.272 2.182
H 1.288 -0.647 -3.867
H 2.922 -0.736 1.533
B 2.063 1.040 -1.353
N 2.228 2.649 0.373
O 1.809 3.222 1.581
O 3.202 -2.310 -1.664
H -1.199 -1.168 2.483
C 0.216 1.294 0.697
H 2.454 3.921 1.709
H 0.965 -1.939 1.810
C -0.961 0.847 -0.176
S -3.313 1.017 1.226
H -3.131 -3.187 0.196
H -0.115 2.148 1.288
H 1.242 -2.568 -2.296
H -0.624 0.202 -0.983
C 1.047 -1.113 1.099
H -1.380 0.544 2.833
H 3.527 2.259 -1.331
H -4.378 2.067 -0.402
C -1.060 -0.170 2.074
H -1.477 1.695 -0.622
C -2.784 -2.327 0.750
O 3.214 1.531 -1.879
N -4.161 1.105 -0.184
C 0.392 0.127 1.688
H 2.937 -0.256 -3.323
H -2.399 -1.205 -0.970
C 2.197 -2.151 -2.636
C 1.459 1.705 -0.044
H 2.945 -1.834 -0.864
H 2.515 -2.714 -3.513
H -4.982 0.518 -0.158
C -2.369 -1.234 0.112
H -2.809 -2.389 1.829
H 0.549 -1.418 0.179
C 1.991 -0.709 -3.035
O 2.412 -0.910 0.739
O 1.418 -0.002 -1.931
H 0.969 0.448 2.559

Frequencies (harmonic, cm-1): 24, 33, 38, 51, 67, 71, 72, 87, 120, 134, 151, 174, 181, 192, 204, 214, 231, 242, 260, 274, 282, 291, 306, 325, 336, 342, 365, 379, 419, 423, 451, 462, 508, 522, 529, 540, 589, 594, 607, 612, 632, 658, 661, 667, 711, 764, 788, 818, 850, 886, 902, 905, 911, 954, 963, 988, 998, 1014, 1022, 1032, 1040, 1060, 1077, 1092, 1095, 1097, 1135, 1140, 1159, 1166, 1178, 1185, 1214, 1253, 1255, 1268, 1274, 1296, 1313, 1331, 1334, 1350, 1358, 1372, 1388, 1392, 1394, 1399, 1416, 1423, 1438, 1452, 1454, 1466, 1488, 1499, 1502, 1513, 1520, 1589, 1650, 1680, 2998, 3029, 3046, 3053, 3073, 3083, 3085, 3090, 3111, 3126, 3126, 3140, 3153, 3165, 3246, 3536, 3648, 3720, 3799, 3838, 3839
Zero-point energy: 9.512 eV
Entropy at 298.15 K (vibrations below 60 cm^-1 counted as 60): 675.5 J/(mol K)
Rotational constants (GHz): 0.399, 0.179, 0.152

C=C[C@@]1(S(N)(=O)=O)C[C@@H](CO)[C@H](/C(=N/O)B(O)OCCO)C1, C11H21BN2O7S

43
C=C[C@@]1(S(N)(=O)=O)C[C@@H](CO)[C@H](/C(=N/O)B(O)OCCO)C1
H 2.428 -0.576 0.260
H 1.737 -2.876 -0.370
O -2.071 2.210 -1.859
H 1.592 3.834 -3.595
C 0.263 -0.212 -2.060
C 0.845 -0.128 1.526
H -1.619 -0.194 2.254
H -2.123 -2.069 0.607
H 2.434 1.207 -1.177
O 0.250 0.861 3.418
H -0.127 2.134 -3.539
H 1.447 -3.150 2.813
C 0.368 1.251 -1.591
C 0.636 -1.085 -0.847
H -0.338 2.612 0.981
C -2.719 -1.866 1.502
O 0.811 -3.098 -2.220
H 0.043 -3.500 -1.808
C -1.832 -1.217 2.549
H -2.324 -1.207 3.519
C 1.507 3.173 -2.745
O -0.622 -1.966 2.686
B 0.574 -1.518 2.260
H 2.213 3.313 -1.938
H -3.471 -0.284 0.719
O 1.666 -2.325 2.373
S -1.228 1.697 -0.830
H 0.999 -0.352 -2.855
N 0.704 1.012 2.089
C 1.520 1.192 -0.583
C 0.570 2.226 -2.716
H -3.113 -2.813 1.866
O -1.670 0.581 -0.042
H 1.567 2.034 0.103
H 2.388 -1.957 -1.727
C 1.422 -0.162 0.129
N -0.947 2.907 0.222
H 0.228 1.764 3.745
H -0.663 3.763 -0.234
O -3.820 -1.037 1.207
C 1.464 -2.293 -1.253
H -0.278 -1.433 -0.364
H -0.712 -0.455 -2.476

Frequencies (harmonic, cm-1): 32, 55, 68, 76, 82, 87, 92, 103, 106, 129, 138, 149, 152, 179, 196, 224, 240, 251, 265, 273, 279, 303, 317, 339, 344, 350, 370, 384, 385, 414, 431, 488, 490, 508, 512, 520, 527, 537, 589, 608, 625, 634, 692, 707, 716, 723, 752, 805, 867, 887, 893, 900, 948, 954, 963, 979, 988, 1027, 1033, 1050, 1072, 1086, 1098, 1102, 1109, 1116, 1124, 1124, 1142, 1160, 1171, 1191, 1213, 1230, 1244, 1276, 1287, 1300, 1312, 1324, 1334, 1350, 1354, 1356, 1365, 1376, 1383, 1390, 1398, 1418, 1424, 1438, 1456, 1458, 1485, 1503, 1513, 1519, 1528, 1594, 1679, 1683, 3016, 3020, 3026, 3046, 3064, 3064, 3086, 3090, 3101, 3117, 3134, 3154, 3160, 3182, 3244, 3450, 3611, 3785, 3838, 3839, 3841
Zero-point energy: 9.502 eV
Entropy at 298.15 K (vibrations below 60 cm^-1 counted as 60): 670.1 J/(mol K)
Rotational constants (GHz): 0.329, 0.229, 0.202

C=C[C@@]1(S(N)(=O)=O)C[C@H](CO)[C@@H](/C(=N/O)B(O)OCCO)C1, C11H21BN2O7S

43
C=C[C@@]1(S(N)(=O)=O)C[C@H](CO)[C@@H](/C(=N/O)B(O)OCCO)C1
H -1.601 2.549 -1.175
S -0.033 1.986 1.439
O 2.871 -2.308 2.514
C 1.072 -1.517 1.192
C 0.601 -0.861 -0.106
H 0.755 -4.571 -2.158
C -1.801 0.316 2.545
B 0.155 -0.927 -2.699
H -3.266 0.296 1.023
C 0.586 -0.554 2.296
H -0.796 3.157 3.175
H 1.243 -0.005 -0.328
H -0.100 -2.484 -3.777
H -1.197 0.376 -0.443
H 1.403 0.088 2.623
N 0.729 -2.956 -1.207
H -1.018 3.293 -3.711
H 2.858 -2.425 0.437
O 0.156 0.416 -2.566
O 0.607 -3.663 -2.430
H 0.449 1.464 -4.320
O -0.180 -1.528 -3.864
H 3.812 -2.482 2.546
H -3.889 0.341 2.761
H 0.233 -1.092 3.173
H 0.572 -2.481 1.303
O -1.867 2.376 -2.084
C -0.781 -0.322 0.280
O -1.060 2.674 0.705
C -0.750 2.577 -2.929
O 1.316 2.013 0.962
C -3.050 0.316 2.082
H 0.096 2.981 -2.370
C -0.337 1.282 -3.584
C 2.562 -1.748 1.241
H -1.188 0.821 -4.084
H 0.883 3.050 3.140
H -1.472 -1.162 0.382
H 3.079 -0.791 1.106
C -0.571 0.275 1.680
N 0.006 2.577 2.973
C 0.530 -1.700 -1.354
H -1.618 0.356 3.612

Frequencies (harmonic, cm-1): 9, 30, 39, 50, 62, 67, 70, 87, 98, 108, 138, 154, 179, 188, 201, 222, 239, 244, 251, 252, 268, 289, 298, 307, 324, 346, 348, 380, 410, 428, 430, 446, 460, 472, 503, 520, 531, 541, 568, 606, 616, 659, 686, 693, 729, 748, 774, 846, 857, 881, 898, 905, 922, 958, 959, 975, 1010, 1024, 1034, 1050, 1058, 1084, 1091, 1092, 1110, 1116, 1124, 1136, 1145, 1167, 1181, 1209, 1212, 1243, 1258, 1270, 1277, 1294, 1306, 1316, 1327, 1342, 1349, 1352, 1368, 1376, 1382, 1392, 1401, 1419, 1449, 1453, 1462, 1478, 1488, 1501, 1508, 1514, 1527, 1588, 1674, 1682, 3000, 3024, 3044, 3046, 3053, 3063, 3072, 3074, 3076, 3106, 3123, 3136, 3152, 3169, 3245, 3534, 3648, 3778, 3795, 3853, 3860
Zero-point energy: 9.482 eV
Entropy at 298.15 K (vibrations below 60 cm^-1 counted as 60): 686.7 J/(mol K)
Rotational constants (GHz): 0.289, 0.241, 0.162

C=C[C@@]1(S(N)(=O)=O)CC[C@@H](C(=O)OCNO)CSC1, C10H18N2O5S2

37
C=C[C@@]1(S(N)(=O)=O)CC[C@@H](C(=O)OCNO)CSC1
H 0.259 0.252 3.019
H -2.748 -1.340 4.403
O 0.194 -3.793 1.642
C -0.352 -1.020 -0.928
H 0.501 4.929 -3.827
H 2.632 2.870 -3.612
H -1.012 -1.132 -1.789
C 1.733 2.280 -3.751
C -1.566 -1.678 2.710
H 1.155 0.473 -0.435
C 0.490 0.817 -2.392
H -1.529 -2.415 0.189
H -0.444 2.450 -0.710
H -1.552 0.003 4.006
C -1.173 -1.391 0.305
H -0.159 2.549 -4.327
C -0.523 -1.272 1.698
H 1.089 0.152 1.493
S 0.798 -2.506 1.797
H -2.060 -0.756 0.356
O 0.400 4.126 -3.311
H -1.758 1.273 -0.807
H 2.351 -2.288 3.347
C -1.964 -0.965 3.761
H 1.892 1.471 -4.460
O 1.883 -2.102 0.952
C -0.761 1.454 -0.404
C 0.205 0.404 -0.963
H 0.470 -1.722 -1.065
C 0.107 0.100 1.953
O -0.117 0.438 -3.365
H -2.035 -2.633 2.505
O 1.479 1.721 -2.443
H 0.970 -3.029 3.961
S -0.886 1.508 1.421
N 1.342 -2.327 3.338
N 0.690 3.099 -4.267

Frequencies (harmonic, cm-1): 16, 28, 37, 59, 72, 84, 98, 130, 155, 170, 177, 191, 211, 231, 256, 270, 279, 300, 308, 327, 338, 354, 365, 397, 419, 432, 443, 475, 509, 540, 576, 593, 620, 659, 677, 685, 743, 769, 808, 821, 851, 855, 863, 889, 918, 918, 948, 976, 997, 1005, 1014, 1022, 1030, 1078, 1087, 1096, 1113, 1145, 1167, 1191, 1209, 1226, 1230, 1242, 1280, 1287, 1305, 1318, 1328, 1341, 1351, 1371, 1378, 1389, 1399, 1416, 1434, 1452, 1481, 1483, 1494, 1497, 1504, 1509, 1588, 1689, 1777, 3048, 3051, 3062, 3090, 3095, 3099, 3100, 3109, 3119, 3144, 3156, 3167, 3180, 3247, 3522, 3536, 3651, 3836
Zero-point energy: 8.119 eV
Entropy at 298.15 K (vibrations below 60 cm^-1 counted as 60): 613.6 J/(mol K)
Rotational constants (GHz): 0.643, 0.167, 0.150